**Bond lengths and angles (calculated, isolated molecules, atoms numbered as in the SMILES, hydrogens last)**

C[S@@](=O)C[C@H](CC#N)CC=O:

bond: length (Å)
- C1-S2: 1.793
- S2=O3: 1.488
- S2-C4: 1.817
- C4-C5: 1.529
- C5-C6: 1.537
- C6-C7: 1.464
- C7#N8: 1.157
- C5-C9: 1.523
- C9-C10: 1.502
- C10=O11: 1.209

angle: value (degrees)
- C1-S2-O3: 106.4
- C1-S2-C4: 97.5
- O3-S2-C4: 107.1
- S2-C4-C5: 113.5
- C4-C5-C6: 111.0
- C4-C5-C9: 110.7
- C6-C5-C9: 110.8
- C5-C6-C7: 111.3
- C6-C7-N8: 176.8
- C5-C9-C10: 114.1
- C9-C10-O11: 124.2

C[S@@](=O)C[C@H](CC=O)[C@H]1CO1:

bond: length (Å)
- C1-S2: 1.795
- S2=O3: 1.490
- S2-C4: 1.807
- C4-C5: 1.527
- C5-C6: 1.530
- C6-C7: 1.511
- C7=O8: 1.209
- C5-C9: 1.505
- C9-C10: 1.460
- C10-O11: 1.434
- O11-C9: 1.427

angle: value (degrees)
- C1-S2-O3: 107.1
- C1-S2-C4: 98.5
- O3-S2-C4: 107.4
- S2-C4-C5: 117.6
- C4-C5-C6: 113.4
- C4-C5-C9: 107.6
- C6-C5-C9: 110.3
- C5-C6-C7: 113.3
- C6-C7-O8: 123.0
- C5-C9-C10: 121.1
- C5-C9-O11: 115.7
- C10-C9-O11: 59.6
- C9-C10-O11: 59.1
- C10-O11-C9: 61.4

C[S@@](=O)C[C@H](CC=O)CC(=O)O:

bond: length (Å)
- C1-S2: 1.793
- S2=O3: 1.487
- S2-C4: 1.805
- C4-C5: 1.532
- C5-C6: 1.526
- C6-C7: 1.501
- C7=O8: 1.209
- C5-C9: 1.526
- C9-C10: 1.502
- C10=O11: 1.205
- C10-O12: 1.346

angle: value (degrees)
- C1-S2-O3: 106.9
- C1-S2-C4: 95.9
- O3-S2-C4: 107.4
- S2-C4-C5: 112.7
- C4-C5-C6: 111.4
- C4-C5-C9: 113.3
- C6-C5-C9: 110.1
- C5-C6-C7: 114.2
- C6-C7-O8: 124.8
- C5-C9-C10: 113.9
- C9-C10-O11: 126.2
- C9-C10-O12: 111.4
- O11-C10-O12: 122.4